## Electron affinities of radicals, calculated (gas phase, 298.15 K, from a machine-learned potential, ±0.5 kcal/mol)

radical: anion | electron affinity (kcal/mol)
- [NH]C(C=O)C(=O)OCN: [NH-]C(C=O)C(=O)OCN | 41.3
- NCOC(=O)[C](N)C=O: NCOC(=O)[C-](N)C=O | 46.6
- [CH2]C(=O)NCC(=O)OCC#N: [CH2-]C(=O)NCC(=O)OCC#N | 47.0
- CC(=O)NCC(=O)O[CH]C#N: CC(=O)NCC(=O)O[CH-]C#N | 47.7
- CC(=O)N[CH]C(=O)OCC#N: CC(=O)N[CH-]C(=O)OCC#N | 49.4
- O=S(=O)(NC[S])c1cccc(F)c1: O=S(=O)(NC[S-])c1cccc(F)c1 | 69.8
- O=S(=O)([N]CS)c1cccc(F)c1: O=S(=O)([N-]CS)c1cccc(F)c1 | 81.6